# Proton affinities (calculated, gas phase, 298.15 K, ±1.9 kJ/mol)

## CN(C)CS(=O)(=O)O

ion formed: atom, proton affinity (kJ/mol)
C[NH+](C)CS(=O)(=O)O: N, 903

## COC(=O)CS(=O)(=O)O

COC(=[OH+])CS(=O)(=O)O: O, 803
C[OH+]C(=O)CS(=O)(=O)O: O, 739

## COCCS(=O)(=O)O

C[OH+]CCS(=O)(=O)O: O, 816

## COc1ccc(CS(=O)(=O)O)cc1

COc1ccc(CS(=O)(O)=[OH+])cc1: O, 798
C[OH+]c1ccc(CS(=O)(=O)O)cc1: O, 772
COc1ccc(CS(=O)(=O)[OH2+])cc1: O, 741

## CS(=O)(=O)O

CS(=O)(O)=[OH+]: O, 758
CS(=O)(=O)[OH2+]: O, 697

## Cc1ccc(CS(=O)(=O)O)cc1

Cc1ccc(CS(=O)(O)=[OH+])cc1: O, 793
Cc1ccc(CS(=O)(=O)[OH2+])cc1: O, 734

## N#CCS(=O)(=O)O

[NH+]#CCS(=O)(=O)O: N, 742
N#CCS(=O)(O)=[OH+]: O, 705
N#CCS(=O)(=O)[OH2+]: O, 646

## N#Cc1ccc(CS(=O)(=O)O)cc1

[NH+]#Cc1ccc(CS(=O)(=O)O)cc1: N, 806
N#Cc1ccc(CS(=O)(O)=[OH+])cc1: O, 758
N#Cc1ccc(CS(=O)(=O)[OH2+])cc1: O, 698

## NC(=O)CS(=O)(=O)O

NC(=[OH+])CS(=O)(=O)O: O, 832

## NCS(=O)(=O)O

[NH3+]CS(=O)(=O)O: N, 835

## O=S(=O)(O)CB(O)O

O=S(O)(=[OH+])CB(O)O: O, 790
O=S(=O)([OH2+])CB(O)O: O, 731

## O=S(=O)(O)CBr

O=S(O)(=[OH+])CBr: O, 740
O=S(=O)([OH2+])CBr: O, 678